**Calculated reaction thermochemistry (gas phase, 298.15 K, ±3 kJ/mol)**

reaction,type,reaction enthalpy (kJ/mol),Gibbs energy of reaction (kJ/mol)
CC(=O)OC(O)CCO = CC(=O)OC(O)CC=O + [H][H],reverse of the hydrogenation of the C=O bond,79.2,40.4
CC(=O)OC(O)CC(O)O = CC(=O)OC(O)CC=O + O,reverse of the hydration of the carbonyl group,36.2,-14.2
CC(=O)OC(O)CC(=O)O + O = CC(=O)OC(O)CC=O + OO,reverse of the oxidation of the C(=O)-H group with hydrogen peroxide,372.0,366.1
CC(=O)OCO + CCC=O = CC(=O)OC(O)CC=O + C,reverse of the exchange of groups with methane,-28.0,-18.6
CC(=O)OC(O)C(Cl)C=O + Cl = CC(=O)OC(O)CC=O + ClCl,reverse of the chlorination of a saturated carbon,103.2,101.5
CC(=O)OC(O)CC=NO + O = CC(=O)OC(O)CC=O + NO,reverse of the oxime formation,55.2,48.2
CC(=O)OC(O)CC(O)C#N = CC(=O)OC(O)CC=O + C#N,reverse of the addition of hydrogen cyanide to the carbonyl group,57.0,10.7
O=CCC(O)OC(=O)CCl + Cl = CC(=O)OC(O)CC=O + ClCl,reverse of the chlorination of a saturated carbon,94.8,91.1
CC(C)(C)C([SiH3])Cl + Cl = CC(C)(C)C[SiH3] + ClCl,reverse of the chlorination of a saturated carbon,117.0,113.7
CC + CC(C)C[SiH3] = CC(C)(C)C[SiH3] + C,reverse of the exchange of groups with methane,-20.1,-13.9
CC(C)(C)C + C[SiH3] = CC(C)(C)C[SiH3] + C,reverse of the exchange of groups with methane,5.0,3.9
CC(C)(C[SiH3])CCl + Cl = CC(C)(C)C[SiH3] + ClCl,reverse of the chlorination of a saturated carbon,121.5,118.6